# Reaction enthalpies from bond strengths, computed (isolated molecules, 298.15 K, bond dissociation enthalpies in kcal/mol, from a machine-learned potential, ±0.5 kcal/mol)

NCCC(N)CCO + S → NCCS + NCCCO
Broken: C-C in NCCC(N)CCO 82.3, S-H in S 90.9
Formed: C-S in NCCS 75.9, C-H in NCCCO 93.7
ΔH = 173.2 - 169.6 = 3.6 kcal/mol